Electron affinities of radicals, computed (isolated molecules, 298.15 K, from a machine-learned potential, ±1.8 kJ/mol)

radical,anion,electron affinity (kJ/mol)
CC(O)CC[O],CC(O)CC[O-],248.4
CC([O])CCO,CC([O-])CCO,253.0